Bond strengths, computed (isolated molecules, 298.15 K, machine-learned potential, ±0.5 kcal/mol)

**C=CC=CC(=O)C#CC**

bond: radicals formed | bond dissociation enthalpy (kcal/mol)
C-C: [CH]=C + [CH]=CC(=O)C#CC | 117.7
C-C: [CH]=CC=C + CC#C[C]=O | 97.5
C-C: C=CC=C[C]=O + [C]#CC | 116.4
C-C: [C]#CC(=O)C=CC=C + [CH3] | 125.8
C-H: [CH]=CC=CC(=O)C#CC + [H] | 112.0
C-H: C=[C]C=CC(=O)C#CC + [H] | 98.2
C-H: C=C[C]=CC(=O)C#CC + [H] | 102.7
C-H: C=CC=[C]C(=O)C#CC + [H] | 113.4
C-H: [CH2]C#CC(=O)C=CC=C + [H] | 90.3

**CP(C)C(Cl)c1nnsn1**

C-P: [CH3] + C[P]C(Cl)c1nnsn1 | 75.9
C-P: C[P]C + Cl[CH]c1nnsn1 | 62.0
C-Cl: CP(C)[CH]c1nnsn1 + [Cl] | 67.6
C-C: CP(C)[CH]Cl + [c]1nnsn1 | 101.5
C-H: [CH2]P(C)C(Cl)c1nnsn1 + [H] | 98.5
C-H: CP(C)[C](Cl)c1nnsn1 + [H] | 85.6

**C=CC(c1cccs1)S(C)=O**

C-C: [CH]=C + CS(=O)[CH]c1cccs1 | 87.4
C-C: C=C[CH]S(C)=O + [c]1cccs1 | 93.7
C-S: C=C[CH]c1cccs1 + C[S]=O | 32.5
C-S: C=CC([S]=O)c1cccs1 + [CH3] | 55.5
C-H: [CH]=CC(c1cccs1)S(C)=O + [H] | 111.7
C-H: C=[C]C(c1cccs1)S(C)=O + [H] | 108.5
C-H: C=C[C](c1cccs1)S(C)=O + [H] | 79.1
C-H: C=CC(c1[c]ccs1)S(C)=O + [H] | 115.7
C-H: C=CC(c1c[c]cs1)S(C)=O + [H] | 115.8
C-H: C=CC(c1cc[c]s1)S(C)=O + [H] | 118.0
C-H: [CH2]S(=O)C(C=C)c1cccs1 + [H] | 101.1